# Calculated conformers (gas phase, atoms numbered as in the SMILES, hydrogens last, ±0.004 eV)

## O=C1N[C@@H](CCl)[C@@H]1C(F)(F)F

| conformer | shape | relative energy (eV) |
| --- | --- | --- |
| 1 | N3-C4-C5-Cl6 -68°; C4-C7-C8-F9 -172° | 0.000 |
| 2 | N3-C4-C5-Cl6 53°; C4-C7-C8-F9 67° | 0.032 |

## O=C1N[C@@H](CCl)[C@@H]1C(F)F

| conformer | shape | relative energy (eV) |
| --- | --- | --- |
| 1 | N3-C4-C5-Cl6 -68°; C4-C7-C8-F9 74° | 0.000 |
| 2 | N3-C4-C5-Cl6 53°; C4-C7-C8-F9 73° | 0.034 |
| 3 | N3-C4-C5-Cl6 -67°; C4-C7-C8-F9 -177° | 0.057 |
| 4 | N3-C4-C5-Cl6 172°; C4-C7-C8-F9 -53° | 0.092 |
| 5 | N3-C4-C5-Cl6 -68°; C4-C7-C8-F9 -171° | 0.108 |